Heats of reaction, calculated (isolated molecules, 298.15 K, ±0.7 kcal/mol):

reaction: type; heat of reaction (kcal/mol); Gibbs energy of reaction (kcal/mol)
CC1C(=O)OCC1N(C)C + ethanol (CCO) = CN(C)C1COC(=O)C1CCO + methane (C): reverse of the exchange of groups with methane; -5.9; -3.5
C=CC1C(=O)OCC1N(C)C + water (O) = CN(C)C1COC(=O)C1CCO: reverse of the loss of water; -12.0; -0.1
O=C(O)C(Cl)S(=O)(=O)NCF + hydrogen chloride (Cl) = O=C(O)CS(=O)(=O)NCF + chlorine (ClCl): reverse of the chlorination of a saturated carbon; 19.0; 18.7
CNC(=O)CS(=O)(=O)NCF + water (O) = O=C(O)CS(=O)(=O)NCF + methylamine (CN): reverse of the condensation of the acid with methylamine; 9.2; 8.6
ClC1CCC2CNC2C1 + hydrogen chloride (Cl) = C1CCC2NCC2C1 + chlorine (ClCl): reverse of the chlorination of a saturated carbon; 32.6; 32.1
ClC1CCCC2CNC12 + hydrogen chloride (Cl) = C1CCC2NCC2C1 + chlorine (ClCl): reverse of the chlorination of a saturated carbon; 32.2; 31.6